# Bonds broken and formed, calculated (isolated molecules, 298.15 K, bond dissociation enthalpies in kcal/mol, ±0.6 kcal/mol)

CC(C)C(N)C(=O)OCN(C)C + CCl → C + CN(C)COC(=O)C(N)C(C)(C)Cl: ΔH -6.7 kcal/mol
  broken: H-C in CC(C)C(N)C(=O)OCN(C)C 97.5, C-Cl in CCl 83.6
  formed: H-C in C 104.7, C-Cl in CN(C)COC(=O)C(N)C(C)(C)Cl 83.1